Distorted molecules, computed forces (kcal/mol/Å, ±0.2) and positions (Å). Atoms in the order of the SMILES, hydrogens last

# COc1ccc([C@@H]2CC[C@@H](CF)C2=O)cc1

Energy above the relaxed shape: 7.2 kcal/mol

C1: force (-0.3, -1.0, -0.2); at (3.943, 3.107, 2.192)
O2: force (0.2, 0.2, 0.0); at (2.533, 3.043, 2.273)
C3: force (0.6, 0.0, -0.2); at (1.916, 2.102, 1.509)
C4: force (-0.5, -0.6, -0.5); at (0.524, 2.057, 1.610)
C5: force (0.5, 0.3, 0.2); at (-0.194, 1.135, 0.873)
C6: force (0.7, -1.2, 0.8); at (0.448, 0.236, 0.013)
C7: force (7.6, 5.7, 5.4); at (-0.346, -0.746, -0.793)
C8: force (21.7, 2.7, 9.1); at (-1.276, -0.162, -1.864)
C9: force (-102.6, 40.2, -58.0); at (-2.177, -1.328, -2.104)
C10: force (12.4, -9.5, 19.1); at (-2.561, -1.883, -0.777)
C11: force (0.1, -0.1, -0.4); at (-2.975, -3.333, -0.737)
F12: force (0.2, -0.2, 0.1); at (-2.018, -4.103, -1.389)
C13: force (-0.3, -2.1, 9.8); at (-1.283, -1.633, 0.027)
O14: force (1.8, 0.1, 1.2); at (-1.074, -2.067, 1.130)
C15: force (-0.3, 0.9, 0.8); at (1.831, 0.291, -0.072)
C16: force (0.4, -0.3, -0.4); at (2.574, 1.215, 0.666)
H17: force (0.0, 0.1, 0.0); at (4.270, 3.334, 1.176)
H18: force (-0.1, 0.4, -0.1); at (4.400, 2.171, 2.519)
H19: force (0.2, 0.3, 0.3); at (4.243, 3.909, 2.857)
H20: force (-0.2, 0.3, 0.3); at (0.031, 2.748, 2.278)
H21: force (-0.3, 0.1, 0.1); at (-1.271, 1.106, 0.975)
H22: force (0.0, 0.2, -0.3); at (0.338, -1.449, -1.282)
H23: force (-2.8, -2.4, -0.4); at (-1.800, 0.703, -1.454)
H24: force (-0.6, -1.0, 0.0); at (-0.732, 0.169, -2.746)
H25: force (17.1, -16.7, -6.3); at (-1.790, -2.053, -2.777)
H26: force (44.3, -18.1, 23.7); at (-3.163, -0.951, -2.669)
H27: force (0.6, 1.5, -3.9); at (-3.344, -1.302, -0.278)
H28: force (-0.1, 0.0, -0.2); at (-3.924, -3.493, -1.247)
H29: force (-0.1, 0.4, 0.2); at (-3.036, -3.684, 0.291)
H30: force (0.3, -0.4, -0.2); at (2.352, -0.399, -0.722)
H31: force (-0.4, 0.1, 0.1); at (3.649, 1.224, 0.572)

Bond to hydrogen, length, relaxed length, force on H away from its neighbour:
C1–H17 1.091 1.091 0.0
C1–H18 1.092 1.092 -0.4
C1–H19 1.084 1.084 0.5
C4–H20 1.080 1.080 0.5
C5–H21 1.082 1.082 0.3
C7–H22 1.096 1.096 0.0
C8–H23 1.091 1.091 -0.7
C8–H24 1.088 1.088 -0.6
C9–H25 1.062 1.090 21.6
C9–H26 1.197 1.089 -53.4
C10–H27 1.095 1.095 -1.4
C11–H28 1.089 1.089 0.2
C11–H29 1.088 1.088 0.1
C15–H30 1.082 1.082 0.5
C16–H31 1.079 1.079 -0.4

# Fc1ccc(-c2ccc(C(F)F)[nH]2)cc1

Energy above the relaxed shape: 35.9 kcal/mol

F1: force (-68.4, -68.5, -137.9); at (-2.410, -2.022, -3.952)
C2: force (21.8, 94.2, 154.3); at (-1.873, -1.574, -2.959)
C3: force (15.6, 25.0, 54.0); at (-0.556, -1.742, -2.691)
C4: force (-37.1, 4.0, -3.3); at (0.044, -1.178, -1.541)
C5: force (-31.7, -28.6, -49.1); at (-0.672, -0.372, -0.653)
C6: force (-74.1, 36.4, 63.4); at (-0.105, 0.149, 0.521)
C7: force (97.4, -14.0, -32.6); at (-0.748, 0.601, 1.736)
C8: force (14.3, 3.7, -43.0); at (0.299, 1.061, 2.587)
C9: force (-52.4, 0.6, -4.3); at (1.510, 1.003, 1.867)
C10: force (-47.1, -3.7, -88.5); at (2.877, 1.422, 2.314)
F11: force (43.2, -40.7, 18.4); at (3.619, 0.354, 2.387)
F12: force (-0.2, 4.5, 5.0); at (3.459, 2.190, 1.319)
N13: force (93.8, 27.0, 63.8); at (1.153, 0.469, 0.590)
C14: force (-50.5, 20.3, 13.7); at (-2.028, -0.173, -0.966)
C15: force (80.6, -2.6, 7.2); at (-2.673, -0.788, -2.058)
H16: force (30.7, -34.5, -39.4); at (0.027, -2.366, -3.247)
H17: force (27.4, -8.9, -4.1); at (1.015, -1.447, -1.236)
H18: force (-60.6, -8.2, 8.9); at (-1.723, 0.570, 2.015)
H19: force (2.1, -0.6, 11.8); at (0.153, 1.542, 3.527)
H20: force (2.2, 22.9, 46.9); at (2.855, 1.988, 3.175)
H21: force (3.9, -3.9, -12.5); at (1.849, 0.341, -0.108)
H22: force (28.5, -29.9, -27.5); at (-2.667, 0.523, -0.294)
H23: force (-39.3, 5.7, -5.2); at (-3.647, -0.555, -2.328)

Bond to hydrogen, length, relaxed length, force on H away from its neighbour:
C3–H16 1.019 1.080 60.2
C4–H17 1.053 1.082 26.4
C7–H18 1.015 1.075 60.9
C8–H19 1.066 1.077 9.8
C10–H20 1.031 1.088 51.7
N13–H21 0.994 1.004 12.0
C14–H22 1.159 1.081 -49.6
C15–H23 1.037 1.080 39.5